## Computed conformers (gas phase, atoms numbered as in the SMILES, hydrogens last, ±0.4 kJ/mol)

### c1ncc(OC[C@H]2C[C@H]3CNCS[C@]34OCC[C@H]24)[nH]1

conformer	shape	relative energy (kJ/mol)
1	C3-C4-O5-C6 -6°; C4-O5-C6-C7 -75°; O5-C6-C7-C8 -173°	0.0
2	C3-C4-O5-C6 1°; C4-O5-C6-C7 -178°; O5-C6-C7-C8 -60°; C8 on C9 equatorial; O15 on C14 equatorial; C18 on C14 axial	0.8
3	C3-C4-O5-C6 0°; C4-O5-C6-C7 178°; O5-C6-C7-C8 -180°; C8 on C9 equatorial; O15 on C14 equatorial; C18 on C14 axial	2.0
4	C3-C4-O5-C6 1°; C4-O5-C6-C7 179°; O5-C6-C7-C8 180°	4.4
5	C3-C4-O5-C6 -1°; C4-O5-C6-C7 176°; O5-C6-C7-C8 178°; C8 on C9 axial; O15 on C14 axial; C18 on C14 equatorial	5.6

### c1ncc(OC[C@H]2C[C@H]3CNCS[C@]34OCC[C@@H]24)[nH]1

conformer	shape	relative energy (kJ/mol)
1	C3-C4-O5-C6 1°; C4-O5-C6-C7 179°; O5-C6-C7-C8 175°; C8 on C9 axial; O15 on C14 axial; C18 on C14 equatorial	0.0
2	C3-C4-O5-C6 -5°; C4-O5-C6-C7 -78°; O5-C6-C7-C8 176°; C8 on C9 axial; O15 on C14 axial; C18 on C14 equatorial	2.1
3	C3-C4-O5-C6 1°; C4-O5-C6-C7 -108°; O5-C6-C7-C8 61°; C8 on C9 axial; O15 on C14 axial; C18 on C14 equatorial	4.2
4	C3-C4-O5-C6 0°; C4-O5-C6-C7 179°; O5-C6-C7-C8 175°	11.5

### c1ncc(OC[C@H]2C[C@H]3CNCS[C@@]34OCC[C@@H]24)[nH]1

conformer	shape	relative energy (kJ/mol)
1	C3-C4-O5-C6 -1°; C4-O5-C6-C7 176°; O5-C6-C7-C8 170°; C8 on C9 equatorial; O15 on C14 axial; C18 on C14 equatorial	0.0
2	C3-C4-O5-C6 1°; C4-O5-C6-C7 -176°; O5-C6-C7-C8 -55°; C8 on C9 equatorial; O15 on C14 axial; C18 on C14 equatorial	2.5
3	C3-C4-O5-C6 -6°; C4-O5-C6-C7 -78°; O5-C6-C7-C8 171°; C8 on C9 equatorial; O15 on C14 axial; C18 on C14 equatorial	3.3